# Computed vibrations (gas phase, harmonic)

## C#CCC/C(=N\O)c1cccs1, C9H9NOS

Frequencies (harmonic, cm-1): 32, 38, 74, 107, 146, 158, 216, 301, 321, 356, 374, 414, 425, 498, 511, 577, 638, 646, 653, 664, 717, 730, 763, 806, 845, 871, 917, 938, 969, 1024, 1043, 1057, 1082, 1104, 1194, 1262, 1282, 1314, 1328, 1375, 1382, 1414, 1484, 1488, 1504, 1573, 1668, 2177, 3050, 3087, 3097, 3142, 3215, 3229, 3253, 3464, 3844
Zero-point energy: 99.8 kcal/mol
Entropy at 298.15 K (vibrations below 60 cm^-1 counted as 60): 455.6 J/(mol K)
Rotational constants (GHz): 1.374, 0.487, 0.372

## C#CCC/C(C#N)=N/O, C6H6N2O

Frequencies (harmonic, cm-1): 37, 61, 130, 176, 191, 272, 303, 336, 366, 442, 469, 544, 627, 654, 663, 681, 743, 842, 934, 999, 1020, 1070, 1186, 1252, 1279, 1357, 1377, 1417, 1481, 1488, 1673, 2180, 2274, 3053, 3059, 3099, 3130, 3464, 3834
Zero-point energy: 68.8 kcal/mol
Entropy at 298.15 K (vibrations below 60 cm^-1 counted as 60): 401.0 J/(mol K)
Rotational constants (GHz): 2.200, 1.167, 1.008

## C#CCC/C(CC(C)=O)=N\O, C8H11NO2

Frequencies (harmonic, cm-1): 34, 40, 67, 95, 102, 129, 162, 235, 307, 317, 336, 339, 367, 410, 467, 504, 562, 594, 637, 650, 728, 784, 822, 848, 857, 946, 971, 981, 1024, 1046, 1065, 1189, 1192, 1216, 1246, 1286, 1352, 1355, 1377, 1397, 1419, 1453, 1475, 1486, 1487, 1493, 1712, 1776, 2172, 3034, 3045, 3060, 3080, 3093, 3109, 3116, 3138, 3165, 3464, 3849
Zero-point energy: 111.0 kcal/mol
Entropy at 298.15 K (vibrations below 60 cm^-1 counted as 60): 466.0 J/(mol K)
Rotational constants (GHz): 1.296, 0.784, 0.587